Geometry and vibrations of CO[C@]1(S(C)(=O)=O)SCN[C@@H]2CCC[C@@H]21, C9H17NO3S2, calculated (isolated molecules, Å, at the energy minimum)

32
CO[C@]1(S(C)(=O)=O)SCN[C@@H]2CCC[C@@H]21
H -1.515 -2.060 1.306
S -2.175 0.026 0.274
H -0.121 -0.487 2.261
C 1.225 -2.451 0.902
O -0.580 1.979 0.492
H -2.703 -2.269 0.011
H -2.704 1.743 -1.981
H -0.953 -1.908 -1.548
H -1.558 3.092 -1.680
H 0.714 3.306 -0.478
C 0.827 -0.256 1.770
C -0.555 0.723 -0.139
H 0.429 3.526 1.270
O -0.779 -0.181 -2.690
N -0.723 -2.182 -0.601
C 0.591 2.802 0.478
S -0.465 1.022 -1.966
H 1.876 -1.819 2.899
H 1.518 0.292 -0.181
H 2.791 -1.110 1.572
H -1.713 2.392 -3.323
C -1.755 2.192 -2.255
O 0.798 1.663 -2.224
C 0.623 -0.159 0.255
C 1.795 -1.430 1.885
H 1.189 -1.718 -1.153
H 1.205 0.665 2.209
H 1.966 -3.156 0.531
H 1.493 2.231 0.690
C -1.766 -1.790 0.282
H 0.442 -3.036 1.384
C 0.586 -1.644 -0.251

Frequencies (harmonic, cm-1): 53, 90, 93, 135, 142, 167, 174, 188, 212, 231, 249, 261, 285, 290, 301, 346, 383, 407, 443, 464, 489, 519, 546, 569, 645, 674, 698, 742, 822, 845, 850, 866, 896, 923, 933, 945, 973, 977, 1000, 1032, 1045, 1089, 1110, 1118, 1135, 1168, 1178, 1184, 1211, 1214, 1234, 1246, 1260, 1303, 1308, 1327, 1330, 1336, 1343, 1344, 1352, 1373, 1418, 1448, 1468, 1482, 1486, 1497, 1502, 1502, 1515, 1524, 1537, 3041, 3042, 3054, 3057, 3060, 3068, 3075, 3094, 3105, 3112, 3120, 3137, 3138, 3155, 3174, 3190, 3537
Zero-point energy: 703 kJ/mol
Entropy at 298.15 K (vibrations below 60 cm^-1 counted as 60): 508.8 J/(mol K)
Rotational constants (GHz): 0.747, 0.467, 0.418